# Calculated enthalpies of isomers of C5H4ClF3 (gas phase, 298.15 K, from a machine-learned potential, ±0.018 eV)

isomer: relative enthalpy (eV)
FC(F)(F)[C@@H]1C=C1CCl: 1.358
FC(F)(F)C=C=CCCl: 0.725
FC(F)(F)CC#CCCl: 0.708
FC(F)(F)C1=C[C@@H](Cl)C1: 0.492
C=C(Cl)/C=C/C(F)(F)F: 0.000